## Calculated interaction energies (isolated molecules, molecules kept rigid in the shapes that they have in contact, zero with the same shapes far apart, machine-learned potential, ±0.4 kJ/mol)

### ClN1CCCO1 and toluene (Cc1ccccc1), Cl···C

distance (Å),interaction energy (kJ/mol)
3.32,-11.8
3.52,-19.1
3.72,-20.8
3.92,-19.8
4.12,-17.7
4.42,-14.0
4.72,-10.7
5.22,-6.7
5.72,-4.2
6.72,-1.8
7.72,-0.9
9.72,-0.3

### CCC[SiH3] and hydrogen bromide (Br), Si···Br

distance (Å),interaction energy (kJ/mol)
4.02,-4.0
4.22,-7.0
4.42,-7.7
4.62,-7.3
4.82,-6.4
5.12,-4.9
5.42,-3.7
5.92,-2.2
6.42,-1.4
7.42,-0.6
8.42,-0.3
10.42,-0.1

### Cl/C=C/C1CC1 and hydrogen chloride (Cl), Cl···Cl

distance (Å),interaction energy (kJ/mol)
3.32,-7.8
3.52,-14.2
3.72,-15.6
3.92,-14.8
4.12,-13.2
4.42,-10.5
4.72,-8.1
5.22,-5.2
5.72,-3.3
6.72,-1.4
7.72,-0.6
9.72,-0.2

### CO[C@@](C)(N)O and hydrogen cyanide (C#N), N···H

distance (Å),interaction energy (kJ/mol)
1.73,-16.0
1.93,-26.9
2.13,-29.3
2.33,-27.9
2.53,-25.0
2.83,-20.2
3.13,-15.9
3.63,-10.7
4.13,-7.3
5.13,-3.8
6.13,-2.2
8.13,-1.0

### O=CCC=S and phenol (Oc1ccccc1), O···H

distance (Å),interaction energy (kJ/mol)
1.58,-21.5
1.78,-39.3
1.98,-43.3
2.18,-41.1
2.38,-36.5
2.68,-28.8
2.98,-22.1
3.48,-13.9
3.98,-8.9
4.98,-3.8
5.98,-1.8
7.98,-0.6

### BCC(=O)O and trimethylamine (CN(C)C), H···N

distance (Å),interaction energy (kJ/mol)
1.28,-15.7
1.48,-55.5
1.68,-64.0
1.88,-59.7
2.08,-51.0
2.38,-37.4
2.68,-26.4
3.18,-14.5
3.68,-8.2
4.68,-3.0
5.68,-1.2
7.68,-0.3